## Electron affinities of radicals, calculated (isolated molecules, 298.15 K, machine-learned potential, ±0.03 eV)

radical	anion	electron affinity (eV)
CSc1ccc2cccc([NH])c2c1	CSc1ccc2cccc([NH-])c2c1	1.799
[CH2]C(=O)Nc1cccc2ccc(SC)cc12	[CH2-]C(=O)Nc1cccc2ccc(SC)cc12	2.089
CSc1ccc2cccc([S])c2c1	CSc1ccc2cccc([S-])c2c1	2.535
[CH2]S(=O)(=O)c1cccc2ccc(SC)cc12	[CH2-]S(=O)(=O)c1cccc2ccc(SC)cc12	2.540
CSc1ccc2cccc([N]C(C)=O)c2c1	CSc1ccc2cccc([N-]C(C)=O)c2c1	2.737
CSc1ccc2cccc(C([NH])=O)c2c1	CSc1ccc2cccc(C([NH-])=O)c2c1	3.183